Geometry and vibrations of CN(C)CN(C)/C=C/[SiH3], C6H16N2Si, computed (isolated molecules, Å, at the energy minimum)

Vibrational wavenumbers, cm⁻¹: 47, 67, 98, 130, 134, 157, 206, 246, 263, 281, 294, 330, 366, 376, 454, 460, 609, 660, 667, 794, 849, 868, 901, 950, 955, 988, 993, 1043, 1051, 1072, 1110, 1124, 1148, 1183, 1215, 1231, 1302, 1309, 1325, 1377, 1420, 1429, 1443, 1462, 1475, 1488, 1493, 1499, 1507, 1510, 1520, 1522, 1653, 2222, 2230, 2233, 2938, 2942, 2949, 3012, 3053, 3078, 3081, 3086, 3127, 3134, 3142, 3147, 3159
Zero-point energy: 566 kJ/mol
Entropy at 298.15 K (vibrations below 60 cm^-1 counted as 60): 452.7 J/(mol K)
Rotational constants (GHz): 2.767, 0.582, 0.527

25
CN(C)CN(C)/C=C/[SiH3] C6H16N2Si
H -0.6593 0.2547 -2.2011
H -2.3451 -1.2677 -1.1886
H 2.9331 -0.4494 -0.7006
H 2.8650 1.8174 1.2947
N -0.7598 0.6475 -0.1288
C 2.0178 -0.2934 -0.1327
H -2.1834 0.9495 -1.6198
N 1.6029 1.0928 -0.2618
H -3.9963 -3.0022 0.9464
C 2.6382 1.9832 0.2301
H 2.3272 3.0189 0.1021
Si -2.5326 -2.9456 0.7353
H -0.7258 1.9569 -1.7296
C 0.3590 1.3380 0.4487
H 0.4258 1.0359 1.5057
H -1.8710 -2.9454 2.0594
H 3.5520 1.8258 -0.3390
H 1.2493 -0.9536 -0.5289
H 2.2082 -0.5722 0.9161
H 0.1772 2.4146 0.4156
C -2.0051 -1.4438 -0.1743
H -0.8243 -0.7027 1.4151
H -2.1621 -4.1893 0.0243
C -1.1006 0.9643 -1.4955
C -1.1901 -0.5343 0.4073